**Conformers (computed, gas phase, atoms numbered as in the SMILES, hydrogens last, ±0.4 kJ/mol)**

**N#CCCCCl**

conformer: shape | relative energy (kJ/mol)
1: C2-C3-C4-C5 61°; C3-C4-C5-Cl6 64° | 0.00
2: C2-C3-C4-C5 -177°; C3-C4-C5-Cl6 -63° | 2.88
3: C2-C3-C4-C5 62°; C3-C4-C5-Cl6 178° | 4.83
4: C2-C3-C4-C5 179°; C3-C4-C5-Cl6 -179° | 7.33
5: C2-C3-C4-C5 86°; C3-C4-C5-Cl6 -63° | 13.88

**N#CCCCOC(F)(F)F**

1: C2-C3-C4-C5 -62°; C3-C4-C5-O6 -61°; C4-C5-O6-C7 -177°; C5-O6-C7-F8 61° | 0.00
2: C2-C3-C4-C5 -178°; C3-C4-C5-O6 -61°; C4-C5-O6-C7 180°; C5-O6-C7-F8 -60° | 2.39
3: C2-C3-C4-C5 62°; C3-C4-C5-O6 59°; C4-C5-O6-C7 101°; C5-O6-C7-F8 -57° | 2.99
4: C2-C3-C4-C5 -62°; C3-C4-C5-O6 -178°; C4-C5-O6-C7 180°; C5-O6-C7-F8 -60° | 5.21
5: C2-C3-C4-C5 -179°; C3-C4-C5-O6 -58°; C4-C5-O6-C7 -101°; C5-O6-C7-F8 57° | 6.13